Computed isomers (gas phase, 298.15 K)

**C11H14N2O2S (±1.1 kJ/mol)**

isomer: relative enthalpy (kJ/mol)
C=C[C@@H](N/C=C/S(C)(=O)=O)c1ccncc1: 3.3
C=C[C@@H](N/C=C\S(C)(=O)=O)c1ccncc1: 0.0

**C9H14O (±0.8 kJ/mol)**

C#C[C@@H]1CCCC[C@@H]1CO: 0.8
C#C[C@@H]1CCCC[C@H]1CO: 0.0

**C14H24F3NO2S (±1.3 kJ/mol)**

C[C@@H]1CCCC[C@@H]1N(CC(F)(F)F)[C@H]1CC[C@@H](O)OCS1: 24.6
C[C@@H]1CCCC[C@@H]1N(CC(F)(F)F)[C@@H]1CC[C@@H](O)OCS1: 18.5
C[C@@H]1CCCC[C@@H]1N(CC(F)(F)F)[C@@H]1CC[C@H](O)OCS1: 10.1
C[C@@H]1CCCC[C@H]1N(CC(F)(F)F)[C@@H]1CC[C@@H](O)OCS1: 0.0

**C7H11BO2 (±0.8 kJ/mol)**

C#CC[C@@H]1CC[C@@H]1B(O)O: 4.5
C#CC[C@@H]1CC[C@H]1B(O)O: 0.0

**C6H8ClN3 (±1.9 kJ/mol)**

CN(C)c1nnccc1Cl: 147.4
CN(C)c1ccc(Cl)nn1: 132.2
CC(C)c1nncnc1Cl: 102.7
CN(C)c1cnc(Cl)nc1: 66.4
CN(C)c1cnc(Cl)cn1: 54.4
N#CC[C@@](N)(C#N)CCCl: 50.8
N#CCC[C@@](N)(C#N)CCl: 48.2
Cl[C@@H]1CCc2n[nH]nc2C1: 39.0
CN(C)c1ncc(Cl)cn1: 24.0
CN(C)c1ccnc(Cl)n1: 16.0
NCc1ccnc(CCl)n1: 11.4
Cc1nc(CN)ncc1Cl: 0.0

**C9H12N4O2Si (±3 kJ/mol)**

C[Si](C)(C)N(O)c1nc(C#N)cnc1C=O: 242.2
C[Si](C)(C)c1nc2nccnc2n1C(=O)O: 0.0